**Reaction enthalpies from bond strengths (computed, isolated molecules, 298.15 K, bond dissociation enthalpies in kcal/mol, from a machine-learned potential, ±0.5 kcal/mol)**

O=C(O)COC[N+](=O)[O-] + hydrogen fluoride, F -> O=C(O)COCF + O=[NH+][O-]; broken C-N in O=C(O)COC[N+](=O)[O-] 59.8, F-H in hydrogen fluoride, F 136.3; formed C-F in O=C(O)COCF 116.9, N-H in O=[NH+][O-] 70.4; ΔH 196.1 - 187.3 = 8.8 kcal/mol

C#CCc1ccc(F)cc1 + bromine, BrBr -> C#CCBr + Fc1ccc(Br)cc1; broken C-C in C#CCc1ccc(F)cc1 91.1, Br-Br in bromine, BrBr 46.0; formed C-Br in C#CCBr 56.5, C-Br in Fc1ccc(Br)cc1 82.2; ΔH 137.1 - 138.7 = -1.6 kcal/mol

CSCC=CN(C)C + hydrogen chloride, Cl -> CSCC=CN(C)CCl + hydrogen, [H][H]; broken C-H in CSCC=CN(C)C 91.3, Cl-H in hydrogen chloride, Cl 103.0; formed C-Cl in CSCC=CN(C)CCl 80.1, H-H in hydrogen, [H][H] 104.1; ΔH 194.3 - 184.2 = 10.1 kcal/mol